**Tautomeric equilibria (calculated, isolated molecules, 298.15 K, machine-learned potential, ±0.018 eV)**

tautomer A          tautomer B          ΔH (A to B) (eV)  ΔG (A to B) (eV)  B at equilibrium (%)
O=C(C=CO)C=CCS      O=CCC(=O)C=CCS      -0.182            -0.199            >99
O=CC=C(O)C=CCS      O=CCC(=O)C=CCS      0.193             0.143             <1
O=C(C=CC=CO)CS      O=CCC=CC(=O)CS      -0.100            -0.110            99
O=CCC=CC(O)C=S      O=CCC=CC(=O)CS      -0.653            -0.663            >99
O=CC=CCC(O)C=S      O=CCC=CC(=O)CS      -0.451            -0.478            >99
O=CC=CCC(O)=CS      O=CCC=CC(=O)CS      -0.151            -0.166            >99
C#CC=C(O)CC=O       C#CCC(=O)C=CO       -0.313            -0.268            >99
C#CCC(=O)CC=O       C#CCC(=O)C=CO       -0.181            -0.134            >99
C#CC=C(O)C=CO       C#CCC(=O)C=CO       -0.460            -0.447            >99
C#CCC(O)=CC=O       C#CCC(=O)C=CO       -0.008            -0.014            63
C#CCC(=O)CC(=C)O    C#CCC(O)=CC(C)=O    -0.633            -0.636            >99
C#CCC(=O)CC(C)=O    C#CCC(O)=CC(C)=O    -0.148            -0.118            >99
C#CCC(=O)C=C(C)O    C#CCC(O)=CC(C)=O    0.002             -0.013            62
C#CC=C(O)CC(C)=O    C#CCC(O)=CC(C)=O    -0.302            -0.301            >99
C#CCCC(O)=CC=O      C#CCCC(=O)C=CO      -0.044            -0.062            92
C#CCC=C(O)C=CO      C#CCCC(=O)C=CO      -0.670            -0.681            >99
C#CCCC(=O)CC=O      C#CCCC(=O)C=CO      -0.213            -0.161            >99
C#CCC=C(O)CC=O      C#CCCC(=O)C=CO      -0.608            -0.579            >99
C=C(C)C(=O)CC(C)=O  C=C(C)C(O)=CC(C)=O  -0.150            -0.120            >99
C=C(O)C=C(O)C(=C)C  C=C(C)C(O)=CC(C)=O  -0.784            -0.802            >99
C=C(O)CC(=O)C(=C)C  C=C(C)C(O)=CC(C)=O  -0.624            -0.629            >99
C=C(C)C(=O)C=C(C)O  C=C(C)C(O)=CC(C)=O  -0.024            -0.035            80
CC(C)=CC(=O)CC=O    C=C(C)CC(=O)C=CO    -0.097            -0.017            66
CC(C)=CC(=O)C=CO    C=C(C)CC(=O)C=CO    0.129             0.147             <1
C=C(C)CC(=O)CC=O    C=C(C)CC(=O)C=CO    -0.200            -0.153            >99
C=C(C)C=C(O)C=CO    C=C(C)CC(=O)C=CO    -0.520            -0.529            >99
C=CCC(O)=CC=O       C=CCC(=O)C=CO       -0.004            -0.013            62
CC=CC(O)=CC=O       C=CCC(=O)C=CO       0.242             0.226             <1
CC=CC(=O)C=CO       C=CCC(=O)C=CO       0.218             0.212             <1
C=CCC(=O)CC=O       C=CCC(=O)C=CO       -0.212            -0.156            >99